Geometry, computed (gas phase, Å, at the energy minimum)

CCCN(C)C(=O)CB(O)O, C6H14BNO3

25
C6H14BNO3
C 0.3549 -1.5088 2.9392
C 0.5581 -0.4013 1.9163
C 0.8030 -0.9682 0.5247
N 1.0662 0.0521 -0.4764
C 2.4464 0.4780 -0.6192
C 0.1271 0.5684 -1.3018
O 0.4388 1.3689 -2.1899
C -1.3080 0.1310 -1.1100
B -2.3883 1.0831 -1.7820
O -2.0704 2.0515 -2.6645
O -3.6901 0.8611 -1.4340
H -0.4928 -2.1386 2.6681
H 1.2361 -2.1473 3.0044
H 0.1636 -1.1010 3.9296
H 1.4041 0.2261 2.2032
H -0.3168 0.2505 1.8848
H 1.6708 -1.6316 0.5469
H -0.0444 -1.5752 0.2133
H 2.4739 1.4169 -1.1598
H 3.0270 -0.2645 -1.1692
H 2.8873 0.6078 0.3680
H -1.5493 -0.0099 -0.0571
H -1.4213 -0.8578 -1.5683
H -1.0985 2.0511 -2.7626
H -4.2773 1.4575 -1.9037

Rotational constants (GHz): 1.511, 0.609, 0.455

N#C[C@@H](Br)c1nnc(OC(F)(F)F)o1, C5HBrF3N3O2

15
C5HBrF3N3O2
N 1.7376 3.6551 -0.7204
C 1.7210 2.8077 0.0652
C 1.7100 1.7234 1.0397
Br 0.9200 2.3639 2.7058
C 0.9867 0.5280 0.5564
N 1.4256 -0.6794 0.5426
N 0.3850 -1.4657 0.0243
C -0.5583 -0.6280 -0.2136
O -1.7816 -0.8077 -0.7111
C -2.1430 -2.0929 -1.0713
F -3.3718 -2.0032 -1.5244
F -1.3585 -2.5634 -2.0183
F -2.1145 -2.9082 -0.0379
O -0.2830 0.6506 0.0837
H 2.7247 1.4199 1.2792

Rotational constants (GHz): 1.187, 0.221, 0.210

C[C@@H](Br)[C@@H]1C[C@H](C(F)(F)F)N1, C6H9BrF3N

20
C6H9BrF3N
C 1.6946 -1.3652 -1.7026
C 0.7771 -0.1751 -1.5510
Br -0.0250 0.2882 -3.2752
C -0.3512 -0.4272 -0.5819
C -1.2023 0.7713 -0.1223
C -0.9532 0.2633 1.3088
C -0.4990 1.2688 2.3352
F 0.4895 2.0456 1.8950
F -1.5155 2.0704 2.6825
F -0.0680 0.6597 3.4458
N 0.1305 -0.5931 0.8120
H 2.1297 -1.5941 -0.7286
H 1.1434 -2.2342 -2.0601
H 2.5003 -1.1545 -2.4013
H 1.3256 0.7140 -1.2495
H -0.9641 -1.2603 -0.9375
H -0.7139 1.7223 -0.3204
H -2.2325 0.8051 -0.4563
H -1.8060 -0.2686 1.7351
H 0.1399 -1.5364 1.1723

Rotational constants (GHz): 1.877, 0.323, 0.301

C[C@@H](Br)[C@H]1C[C@@H](C(F)(F)F)N1, C6H9BrF3N

20
C6H9BrF3N
C -1.9372 -1.8216 0.8235
C -1.2092 -1.2443 -0.3685
Br -2.3914 -1.2327 -1.9303
C -0.7400 0.1668 -0.1374
C 0.3853 0.3794 0.9028
C 1.0068 1.3183 -0.1438
C 2.4853 1.1889 -0.4070
F 3.1843 1.7074 0.6136
F 2.8356 1.8523 -1.5141
F 2.8763 -0.0757 -0.5555
N 0.1627 0.7046 -1.1732
H -2.7989 -1.2084 1.0835
H -2.2815 -2.8319 0.6193
H -1.2604 -1.8527 1.6796
H -0.3672 -1.8601 -0.6754
H -1.6007 0.8109 0.0696
H 0.9836 -0.5170 1.0501
H 0.1103 0.8141 1.8571
H 0.8065 2.3733 0.0576
H -0.2503 1.3284 -1.8516

Rotational constants (GHz): 1.820, 0.326, 0.300

O=Cc1cccc2cc(-c3ccccc3)[nH]c12, C15H11NO

28
C15H11NO
O 3.0614 0.7108 1.7920
C 3.3470 1.4732 0.8848
C 2.5009 1.6974 -0.2814
C 2.8781 2.5691 -1.2995
C 2.0624 2.7728 -2.4186
C 0.8502 2.1081 -2.5488
C 0.4391 1.2229 -1.5452
C -0.7034 0.3871 -1.3433
C -0.5316 -0.2543 -0.1395
C -1.3982 -1.2041 0.5547
C -2.3114 -1.9812 -0.1645
C -3.1454 -2.8756 0.4912
C -3.0743 -3.0174 1.8740
C -2.1646 -2.2543 2.5966
C -1.3352 -1.3511 1.9433
N 0.6658 0.1542 0.4156
C 1.2734 1.0386 -0.4205
H 4.2910 2.0429 0.9096
H 3.8207 3.0951 -1.2155
H 2.3829 3.4559 -3.1917
H 0.2306 2.2732 -3.4197
H -1.5613 0.2955 -1.9867
H -2.3515 -1.8926 -1.2413
H -3.8460 -3.4701 -0.0779
H -3.7231 -3.7157 2.3828
H -2.1050 -2.3542 3.6709
H -0.6548 -0.7412 2.5225
H 1.1023 -0.1851 1.2560

Rotational constants (GHz): 1.103, 0.273, 0.222

Cc1csc(C=O)n1, C5H5NOS

13
C5H5NOS
C -1.4843 -0.0649 1.6419
C -0.3156 -0.1490 0.7186
C 0.9075 -0.6962 1.0082
S 1.9626 -0.5877 -0.3278
C 0.7028 0.1875 -1.2042
C 0.8820 0.6316 -2.5954
O 1.9148 0.4920 -3.2088
N -0.4181 0.3525 -0.5513
H -1.2540 -0.5198 2.6020
H -1.7631 0.9747 1.8048
H -2.3439 -0.5739 1.2096
H 1.2200 -1.1503 1.9334
H -0.0107 1.1036 -3.0312

Rotational constants (GHz): 4.008, 1.273, 0.972